Computed enthalpies of isomers of C10H17BrFNO (isolated molecules, 298.15 K, from a machine-learned potential, ±1 kJ/mol):

| isomer | enthalpy above the lowest of these (kJ/mol) |
| --- | --- |
| C[C@H]1[C@H]2CCC[C@H]2N(C[C@H](O)F)[C@@H]1Br | 0.0 |
| C[C@H]1[C@H]2CCC[C@H]2N(C[C@H](O)F)[C@H]1Br | 2.4 |
| C[C@H]1[C@H]2CCC[C@@H]2N(C[C@H](O)F)[C@H]1Br | 56.0 |
| C[C@H]1[C@H]2CCC[C@@H]2N(C[C@@H](O)F)[C@H]1Br | 56.3 |